**Isomers, computed (isolated molecules, 298.15 K)**

C9H19NS (±2 kJ/mol)

isomer: relative enthalpy (kJ/mol)
- CN(C)[C@@H]1CCCCSCC1: 77.8
- CC(C)C[C@@]1(C)CCSCN1: 0.0

C12H19N3 (±3 kJ/mol)

- c1cc(CC[C@@H]2CCCCNC2)cnn1: 96.9
- c1cnn(CN[C@@H]2CC[C@H]3CC[C@H]3C2)c1: 85.6
- CN(C)CN(C)/C=C/c1ccc(N)cc1: 59.6
- c1cc(C[C@@H]2C[C@H]3CCNC[C@H]3C2)[nH]n1: 4.5
- c1cc(C[C@@H]2CNC[C@H]3CCC[C@H]32)[nH]n1: 0.0

C15H15N (±1.1 kJ/mol)

- CC#C/C=C/C=C\C=C/c1ccc(N)cc1: 16.9
- CC#C/C=C/C=C/C=C\c1ccc(N)cc1: 10.6
- CC#C/C=C/C=C\C=C\c1ccc(N)cc1: 5.9
- CC#C/C=C/C=C/C=C/c1ccc(N)cc1: 0.0

C11H18F2 (±1 kJ/mol)

- C=C[C@H](C[C@H](C=C)C(C)C)C(F)F: 11.8
- C=C[C@@H](C[C@H](C=C)C(F)F)C(C)C: 0.0

C19H26NOP (±1.3 kJ/mol)

- C#C[C@@H]1C[C@@H](/C=N\c2ccc(OC)cc2C)CC[C@H]1P(C)C: 21.6
- C#C[C@@H]1C[C@@H](/C=N\c2ccc(OC)cc2C)CC[C@@H]1P(C)C: 12.3
- C#C[C@@H]1C[C@@H](/C=N/c2ccc(OC)cc2C)CC[C@H]1P(C)C: 4.0
- C#C[C@@H]1C[C@@H](/C=N/c2ccc(OC)cc2C)CC[C@@H]1P(C)C: 0.0

C9H20N4O3 (±1.1 kJ/mol)

- CN[C@@]1(OC)[C@@H](O)CNCN[C@@H]1CC(N)=O: 16.9
- CN[C@@]1(OC)[C@H](O)CNCN[C@H]1CC(N)=O: 14.7
- CN[C@@]1(OC)[C@H](CC(N)=O)NCNC[C@@H]1O: 8.6
- CN[C@]1(OC)[C@H](CC(N)=O)NCNC[C@@H]1O: 0.0